**Bond dissociation enthalpy by substituent, calculated (isolated molecules, 298.15 K, ±2 kJ/mol)**

{"substituent": "cyclobutyl", "molecule": "CS(=O)(=O)C(=O)CCC(=O)C1CCC1", "product": "CS(=O)(=O)C(=O)[CH]CC(=O)C1CCC1 + [H]", "bond_dissociation_enthalpy_kj_per_mol": 390}
{"substituent": "methylthio", "molecule": "CSC(=O)CCC(=O)S(C)(=O)=O", "product": "CSC(=O)C[CH]C(=O)S(C)(=O)=O + [H]", "bond_dissociation_enthalpy_kj_per_mol": 390}
{"substituent": "methoxy", "molecule": "COC(=O)CCC(=O)S(C)(=O)=O", "product": "COC(=O)C[CH]C(=O)S(C)(=O)=O + [H]", "bond_dissociation_enthalpy_kj_per_mol": 391}
{"substituent": "carboxy", "molecule": "CS(=O)(=O)C(=O)CCC(=O)C(=O)O", "product": "CS(=O)(=O)C(=O)[CH]CC(=O)C(=O)O + [H]", "bond_dissociation_enthalpy_kj_per_mol": 391}
{"substituent": "dimethylamino", "molecule": "CN(C)C(=O)CCC(=O)S(C)(=O)=O", "product": "CN(C)C(=O)C[CH]C(=O)S(C)(=O)=O + [H]", "bond_dissociation_enthalpy_kj_per_mol": 392}
{"substituent": "H", "molecule": "CS(=O)(=O)C(=O)CCC=O", "product": "CS(=O)(=O)C(=O)[CH]CC=O + [H]", "bond_dissociation_enthalpy_kj_per_mol": 393}
{"substituent": "cyanomethyl", "molecule": "CS(=O)(=O)C(=O)CCC(=O)CC#N", "product": "CS(=O)(=O)C(=O)[CH]CC(=O)CC#N + [H]", "bond_dissociation_enthalpy_kj_per_mol": 398}

{"substituent": "tert-butyl", "molecule": "COC(=O)CNc1cccc(C(C)(C)C)c1", "product": "[CH2]C(=O)OC + CC(C)(C)c1cccc([NH])c1", "bond_dissociation_enthalpy_kj_per_mol": 289}
{"substituent": "aminomethyl", "molecule": "COC(=O)CNc1cccc(CN)c1", "product": "[CH2]C(=O)OC + [NH]c1cccc(CN)c1", "bond_dissociation_enthalpy_kj_per_mol": 289}
{"substituent": "amino", "molecule": "COC(=O)CNc1cccc(N)c1", "product": "[CH2]C(=O)OC + [NH]c1cccc(N)c1", "bond_dissociation_enthalpy_kj_per_mol": 290}
{"substituent": "hydroxy", "molecule": "COC(=O)CNc1cccc(O)c1", "product": "[CH2]C(=O)OC + [NH]c1cccc(O)c1", "bond_dissociation_enthalpy_kj_per_mol": 292}
{"substituent": "mercapto", "molecule": "COC(=O)CNc1cccc(S)c1", "product": "[CH2]C(=O)OC + [NH]c1cccc(S)c1", "bond_dissociation_enthalpy_kj_per_mol": 293}
{"substituent": "ethynyl", "molecule": "C#Cc1cccc(NCC(=O)OC)c1", "product": "C#Cc1cccc([NH])c1 + [CH2]C(=O)OC", "bond_dissociation_enthalpy_kj_per_mol": 294}
{"substituent": "carbamoyl", "molecule": "COC(=O)CNc1cccc(C(N)=O)c1", "product": "[CH2]C(=O)OC + [NH]c1cccc(C(N)=O)c1", "bond_dissociation_enthalpy_kj_per_mol": 295}
{"substituent": "formyl", "molecule": "COC(=O)CNc1cccc(C=O)c1", "product": "[CH2]C(=O)OC + [NH]c1cccc(C=O)c1", "bond_dissociation_enthalpy_kj_per_mol": 295}
{"substituent": "fluoro", "molecule": "COC(=O)CNc1cccc(F)c1", "product": "[CH2]C(=O)OC + [NH]c1cccc(F)c1", "bond_dissociation_enthalpy_kj_per_mol": 295}
{"substituent": "chloro", "molecule": "COC(=O)CNc1cccc(Cl)c1", "product": "[CH2]C(=O)OC + [NH]c1cccc(Cl)c1", "bond_dissociation_enthalpy_kj_per_mol": 295}
{"substituent": "methoxycarbonyl", "molecule": "COC(=O)CNc1cccc(C(=O)OC)c1", "product": "[CH2]C(=O)OC + COC(=O)c1cccc([NH])c1", "bond_dissociation_enthalpy_kj_per_mol": 296}
{"substituent": "carboxy", "molecule": "COC(=O)CNc1cccc(C(=O)O)c1", "product": "[CH2]C(=O)OC + [NH]c1cccc(C(=O)O)c1", "bond_dissociation_enthalpy_kj_per_mol": 297}

{"substituent": "propynyl", "molecule": "CC#CC=C=CB(O)O", "product": "CC#C[C]=C=CB(O)O + [H]", "bond_dissociation_enthalpy_kj_per_mol": 340}
{"substituent": "2-furyl", "molecule": "OB(O)C=C=Cc1ccco1", "product": "OB(O)C=C=[C]c1ccco1 + [H]", "bond_dissociation_enthalpy_kj_per_mol": 355}
{"substituent": "methyl", "molecule": "CC=C=CB(O)O", "product": "C[C]=C=CB(O)O + [H]", "bond_dissociation_enthalpy_kj_per_mol": 362}
{"substituent": "dimethylamino", "molecule": "CN(C)C=C=CB(O)O", "product": "CN(C)[C]=C=CB(O)O + [H]", "bond_dissociation_enthalpy_kj_per_mol": 366}
{"substituent": "H", "molecule": "C=C=CB(O)O", "product": "[CH]=C=CB(O)O + [H]", "bond_dissociation_enthalpy_kj_per_mol": 376}
{"substituent": "bromo", "molecule": "OB(O)C=C=CBr", "product": "OB(O)C=C=[C]Br + [H]", "bond_dissociation_enthalpy_kj_per_mol": 391}